Geometry (calculated, isolated molecules, Å, at the energy minimum)

18
C5H11NS
S 2.428 -1.565 -0.166
C -0.634 -0.557 -0.528
H -1.293 1.967 -1.115
H 0.338 2.615 -0.851
H -1.101 -2.277 0.800
C 0.947 -2.237 0.484
H 1.895 -0.346 -0.393
H -1.721 -0.386 -0.493
H -1.317 1.312 1.296
H 0.325 1.974 1.442
C -0.246 1.082 1.191
H 0.012 0.293 1.894
C -0.222 1.718 -1.108
H 0.064 1.405 -2.112
H 1.102 -3.134 1.068
C -0.288 -1.749 0.318
H -0.376 -0.776 -1.568
N 0.085 0.662 -0.160

Structure: CN(C)C/C=C\S

34
C12H16F2N2O2
N 0.130 -3.530 0.811
C -0.265 3.024 -0.922
C 1.902 1.253 -0.010
F -1.937 3.918 1.287
C 1.749 1.627 -1.479
H -0.688 4.028 -0.959
H -2.269 2.040 0.711
O -1.289 0.151 -0.456
H 2.396 0.286 0.092
C -0.513 -5.928 0.542
H 1.137 0.878 -1.988
H -1.401 -6.322 1.033
H 0.964 -1.218 1.267
H -0.406 -6.431 -0.417
C -0.439 -2.362 0.335
H 0.358 -6.131 1.156
C 1.094 2.997 -1.612
H 0.726 1.083 1.784
C -0.295 0.057 0.245
C -0.638 -4.466 0.348
H -0.952 2.354 -1.441
H 0.459 3.323 1.075
O -1.666 -4.017 -0.394
C -1.536 -2.645 -0.402
C -1.505 2.628 1.213
H 2.727 1.623 -1.962
H 0.980 3.264 -2.663
N 0.162 -1.156 0.664
H 1.748 3.750 -1.161
F -1.404 2.178 2.499
C -0.154 2.588 0.540
H -2.259 -2.068 -0.939
H 2.538 1.990 0.486
C 0.546 1.234 0.717

Structure: Cc1nc(NC(=O)[C@H]2CCCC[C@H]2C(F)F)co1

34
C12H16F2N2O2
N -0.412 3.425 1.389
C -0.382 2.511 0.349
C -1.319 5.744 1.547
C 1.306 -1.870 -1.091
C 0.954 -0.987 0.115
C 0.302 0.299 -0.371
H -2.395 5.893 1.606
H -0.894 6.574 0.986
H 2.746 -3.389 -1.670
H -0.504 -1.912 -2.205
O -1.375 4.308 -0.403
O -0.116 0.473 -1.503
H -1.152 2.698 -1.746
C -0.766 -3.307 -0.600
F 2.200 -3.662 0.218
N 0.203 1.275 0.577
H -1.785 -1.512 0.008
C -0.965 3.038 -0.750
C 0.103 -2.634 -1.659
H 0.456 -3.369 -2.387
C 2.464 -2.794 -0.801
H -0.224 -4.129 -0.128
H 0.618 -2.486 1.619
H -1.811 -2.784 1.219
H 1.882 -0.700 0.618
H 0.577 1.131 1.499
H -0.902 5.733 2.548
C -1.007 4.458 0.883
C 0.044 -1.697 1.134
C -1.185 -2.303 0.467
H -1.645 -3.736 -1.082
F 3.560 -2.080 -0.416
H -0.254 -0.993 1.912
H 1.678 -1.214 -1.881

Structure: Cc1nc(NC(=O)[C@H]2CCCC[C@@H]2C(F)F)co1

21
C5H8BF3O4
F 3.039 -1.193 -0.955
C -0.357 0.254 -0.794
H 0.434 -1.731 -1.177
B -0.035 1.791 -1.037
H -0.591 -1.361 2.872
F 1.852 -1.132 0.837
C -1.551 -1.106 2.425
C -1.372 -1.011 0.942
H -1.868 -0.151 2.836
C 2.004 -0.578 -0.374
H -0.477 2.322 0.756
H -1.237 -0.021 -1.380
H 1.041 -0.453 -2.240
O -0.686 0.105 0.606
F 2.362 0.700 -0.176
O -1.757 -1.814 0.133
O 0.382 2.142 -2.279
C 0.761 -0.694 -1.216
H 0.545 3.084 -2.358
O -0.215 2.727 -0.074
H -2.275 -1.880 2.652

Structure: CC(=O)O[C@H](CC(F)(F)F)B(O)O

18
C6H10N2
H 0.248 -2.702 -0.256
H 2.016 -0.546 -0.635
C 1.285 0.082 -0.142
H -1.237 -0.387 1.083
H 0.915 2.814 1.779
N -0.009 -0.026 -0.605
H 2.668 1.093 1.089
C -0.329 -1.155 -1.458
C 1.637 0.991 0.795
C 0.619 1.915 1.256
H -1.982 0.497 -0.256
C -0.672 1.682 0.976
H -1.355 -2.411 -0.207
H 0.487 -1.265 -2.170
H -1.452 2.370 1.270
C -1.058 0.388 0.315
N -0.551 -2.437 -0.817
H -1.230 -0.901 -2.017

Structure: NCN1C=CC=CC1

31
C13H16O2
H -1.413 2.822 -1.713
C 3.077 0.039 1.512
H -2.315 -0.063 -0.027
C 3.175 -0.544 -0.821
H 4.859 0.148 0.319
C 1.821 -0.859 -0.802
O -3.026 2.138 -0.629
H -3.702 4.081 -0.378
C -0.797 1.345 -0.313
H 0.713 -3.041 1.689
H -4.883 2.871 -0.927
C -3.855 3.207 -1.020
H 3.739 -0.653 -1.736
H 1.156 -0.188 2.447
C 1.724 -0.284 1.530
H -1.469 3.345 -0.031
H 1.327 -1.214 -1.696
H 0.266 1.554 -0.299
H 3.561 0.383 2.415
H -0.671 -1.332 1.417
C -0.405 -3.349 -0.100
H 0.444 -4.784 1.128
H -3.663 3.497 -2.057
C 3.805 -0.093 0.335
O -0.743 -2.094 -0.485
H -0.787 -4.068 -0.810
C 0.286 -3.728 0.976
C -1.669 2.494 -0.696
C -1.251 0.134 -0.004
C 1.088 -0.732 0.375
C -0.390 -1.029 0.401

Structure: C=CO[C@H](/C=C/COC)c1ccccc1